# Reaction energies, calculated (isolated molecules, 298.15 K, ±0.4 to 0.9 kcal/mol)

| reaction | type | heat of reaction (kcal/mol) |
| --- | --- | --- |
| COc1ccc(C(Cl)C(Br)C#N)cc1 + Cl -> COc1ccc(CC(Br)C#N)cc1 + ClCl | reverse of the chlorination of a saturated carbon | 26.8 |
| COc1ccc(CC(Br)C(N)=O)cc1 -> COc1ccc(CC(Br)C#N)cc1 + O | reverse of the addition of water to the C≡N bond | 21.8 |
| COc1ccc(CC(Br)C#N)cc1[N+](=O)[O-] + O -> COc1ccc(CC(Br)C#N)cc1 + O[N+](=O)[O-] | reverse of the nitration of the aromatic ring with nitric acid | 24.2 |
| CC#N + COc1ccc(CCBr)cc1 -> COc1ccc(CC(Br)C#N)cc1 + C | reverse of the exchange of groups with methane | 1.9 |
| COc1ccc(CC(Br)C#N)cc1Cl + Cl -> COc1ccc(CC(Br)C#N)cc1 + ClCl | reverse of the chlorination of the aromatic ring | 27.4 |
| CC(Br)C#N + COc1ccc(C)cc1 -> COc1ccc(CC(Br)C#N)cc1 + C | reverse of the exchange of groups with methane | -3.9 |
| COc1ccc(CC(Cl)C#N)cc1 + Br -> COc1ccc(CC(Br)C#N)cc1 + Cl | reverse of the exchange of bromine for chlorine | -2.5 |
| COc1ccc(CC(Br)C#N)c([N+](=O)[O-])c1 + O -> COc1ccc(CC(Br)C#N)cc1 + O[N+](=O)[O-] | reverse of the nitration of the aromatic ring with nitric acid | 28.5 |
| COc1ccc(CC=CCO)cc1 + Br -> COc1ccc(CC(Br)CCO)cc1 | reverse of the loss of hydrogen bromide | -18.8 |
| C=CC(Br)Cc1ccc(OC)cc1 + O -> COc1ccc(CC(Br)CCO)cc1 | reverse of the loss of water | -9.6 |
| CCc1ccc(OC)cc1 + OCCCBr -> COc1ccc(CC(Br)CCO)cc1 + C | reverse of the exchange of groups with methane | -6.0 |
| COc1ccc(CC(Br)CC(O)Cl)cc1 + Cl -> COc1ccc(CC(Br)CCO)cc1 + ClCl | reverse of the chlorination of a saturated carbon | 34.2 |
| COc1ccc(CC(Br)CCO)c([N+](=O)[O-])c1 + O -> COc1ccc(CC(Br)CCO)cc1 + O[N+](=O)[O-] | reverse of the nitration of the aromatic ring with nitric acid | 27.2 |
| CC(Br)CCO + COc1ccc(C)cc1 -> COc1ccc(CC(Br)CCO)cc1 + C | reverse of the exchange of groups with methane | -3.1 |
| COc1ccc(CC(Br)CCO)cc1Cl + Cl -> COc1ccc(CC(Br)CCO)cc1 + ClCl | reverse of the chlorination of the aromatic ring | 27.8 |
| OCCC(Br)Cc1ccc(OCCl)cc1 + Cl -> COc1ccc(CC(Br)CCO)cc1 + ClCl | reverse of the chlorination of a saturated carbon | 29.9 |
| COc1ccc(CCCl)cc1 + Br -> COc1ccc(CCBr)cc1 + Cl | reverse of the exchange of bromine for chlorine | -2.2 |
| COc1ccc(CCBr)cc1Cl + Cl -> COc1ccc(CCBr)cc1 + ClCl | reverse of the chlorination of the aromatic ring | 27.6 |
| CCBr + COc1ccc(C)cc1 -> COc1ccc(CCBr)cc1 + C | reverse of the exchange of groups with methane | -3.2 |
| COc1ccc(CCBr)c([N+](=O)[O-])c1 + O -> COc1ccc(CCBr)cc1 + O[N+](=O)[O-] | reverse of the nitration of the aromatic ring with nitric acid | 28.8 |
| COc1ccc(C(Cl)CBr)cc1 + Cl -> COc1ccc(CCBr)cc1 + ClCl | reverse of the chlorination of a saturated carbon | 29.2 |
| ClCOc1ccc(CCBr)cc1 + Cl -> COc1ccc(CCBr)cc1 + ClCl | reverse of the chlorination of a saturated carbon | 30.1 |
| COc1ccc(CCN)cc1 + Br -> COc1ccc(CCBr)cc1 + N | reverse of the exchange of bromine for amino | -5.2 |
| COc1ccc(CCBr)cc1[N+](=O)[O-] + O -> COc1ccc(CCBr)cc1 + O[N+](=O)[O-] | reverse of the nitration of the aromatic ring with nitric acid | 24.7 |
| CCF + CP(C)CBr -> CP(C)C(Br)CF + C | reverse of the exchange of groups with methane | -1.7 |
| CP(C)C(N)CF + Br -> CP(C)C(Br)CF + N | reverse of the exchange of bromine for amino | -5.0 |
| CP(C)C(Cl)CF + Br -> CP(C)C(Br)CF + Cl | reverse of the exchange of bromine for chlorine | -2.7 |
| CC(Br)P(C)C + CF -> CP(C)C(Br)CF + C | reverse of the exchange of groups with methane | -3.9 |
| CP(CCl)C(Br)CF + Cl -> CP(C)C(Br)CF + ClCl | reverse of the chlorination of a saturated carbon | 25.3 |
| CP(C)C(Cl)(Br)CF + Cl -> CP(C)C(Br)CF + ClCl | reverse of the chlorination of a saturated carbon | 26.0 |
| CP(C)C=CF + Br -> CP(C)C(Br)CF | reverse of the loss of hydrogen bromide | -14.5 |
| CP(C)C(Br)C(O)Cl + Cl -> CP(C)C(Br)CO + ClCl | reverse of the chlorination of a saturated carbon | 32.0 |
| CP(CCl)C(Br)CO + Cl -> CP(C)C(Br)CO + ClCl | reverse of the chlorination of a saturated carbon | 25.7 |
| CC(Br)P(C)C + CO -> CP(C)C(Br)CO + C | reverse of the exchange of groups with methane | -6.5 |
| CP(C)C(N)CO + Br -> CP(C)C(Br)CO + N | reverse of the exchange of bromine for amino | -5.7 |
| CCO + CP(C)CBr -> CP(C)C(Br)CO + C | reverse of the exchange of groups with methane | -5.1 |
| C=C(Br)P(C)C + O -> CP(C)C(Br)CO | reverse of the loss of water | -9.3 |
| CP(C)C(Cl)CO + Br -> CP(C)C(Br)CO + Cl | reverse of the exchange of bromine for chlorine | -2.6 |
| CP(C)C(Br)C=O + [H][H] -> CP(C)C(Br)CO | reverse of the loss of hydrogen from the alcohol | -20.2 |
| CP(C)C(Cl)CS(C)=O + Br -> CP(C)C(Br)CS(C)=O + Cl | reverse of the exchange of bromine for chlorine | -2.6 |
| CP(C)C(N)CS(C)=O + Br -> CP(C)C(Br)CS(C)=O + N | reverse of the exchange of bromine for amino | -5.5 |
| CC(Br)P(C)C + CS(C)=O -> CP(C)C(Br)CS(C)=O + C | reverse of the exchange of groups with methane | -2.6 |
| CCS(C)=O + CP(C)CBr -> CP(C)C(Br)CS(C)=O + C | reverse of the exchange of groups with methane | -3.4 |
| CP(C)C=CS(C)=O + Br -> CP(C)C(Br)CS(C)=O | reverse of the loss of hydrogen bromide | -17.1 |
| CP(C)C(Br)C(Cl)S(C)=O + Cl -> CP(C)C(Br)CS(C)=O + ClCl | reverse of the chlorination of a saturated carbon | 24.9 |
| CP(C)C(Cl)(Br)CS(C)=O + Cl -> CP(C)C(Br)CS(C)=O + ClCl | reverse of the chlorination of a saturated carbon | 24.7 |
| CP(C)CCCl + Br -> CP(C)CCBr + Cl | reverse of the exchange of bromine for chlorine | -2.3 |
| CCBr + CP(C)C -> CP(C)CCBr + C | reverse of the exchange of groups with methane | -1.4 |
| C=CP(C)C + Br -> CP(C)CCBr | reverse of the loss of hydrogen bromide | -17.2 |
| CP(C)C(Cl)CBr + Cl -> CP(C)CCBr + ClCl | reverse of the chlorination of a saturated carbon | 28.4 |
| CP(C)CCN + Br -> CP(C)CCBr + N | reverse of the exchange of bromine for amino | -5.6 |
| CP(CCl)CCBr + Cl -> CP(C)CCBr + ClCl | reverse of the chlorination of a saturated carbon | 26.7 |
| CBr + CCP(C)C -> CP(C)CCBr + C | reverse of the exchange of groups with methane | -4.4 |
| CS(=O)(=O)CC(Cl)C(F)F + Br -> CS(=O)(=O)CC(Br)C(F)F + Cl | reverse of the exchange of bromine for chlorine | -1.7 |
| CS(=O)(=O)CC(Cl)(Br)C(F)F + Cl -> CS(=O)(=O)CC(Br)C(F)F + ClCl | reverse of the chlorination of a saturated carbon | 22.2 |
| CS(=O)(=O)CC(N)C(F)F + Br -> CS(=O)(=O)CC(Br)C(F)F + N | reverse of the exchange of bromine for amino | 0.8 |
| CS(=O)(=O)CC=C(F)F + Br -> CS(=O)(=O)CC(Br)C(F)F | reverse of the loss of hydrogen bromide | -18.0 |
| CS(=O)(=O)C=CC(F)F + Br -> CS(=O)(=O)CC(Br)C(F)F | reverse of the loss of hydrogen bromide | -18.6 |
| CS(=O)(=O)C(Cl)C(Br)C(F)F + Cl -> CS(=O)(=O)CC(Br)C(F)F + ClCl | reverse of the chlorination of a saturated carbon | 23.0 |
| CCS(C)(=O)=O + FC(F)CBr -> CS(=O)(=O)CC(Br)C(F)F + C | reverse of the exchange of groups with methane | -2.1 |
| CC(Br)CS(C)(=O)=O + FCF -> CS(=O)(=O)CC(Br)C(F)F + C | reverse of the exchange of groups with methane | -4.7 |
| O=S(=O)(CCl)CC(Cl)Br + Cl -> CS(=O)(=O)CC(Cl)Br + ClCl | reverse of the chlorination of a saturated carbon | 20.4 |
| CC(Cl)Br + CS(C)(=O)=O -> CS(=O)(=O)CC(Cl)Br + C | reverse of the exchange of groups with methane | 0.7 |
| CS(=O)(=O)C=CCl + Br -> CS(=O)(=O)CC(Cl)Br | reverse of the loss of hydrogen bromide | -15.3 |
| CS(=O)(=O)CC(O)Br + Cl -> CS(=O)(=O)CC(Cl)Br + O | reverse of the exchange of chlorine for hydroxyl | 3.8 |
| CS(=O)(=O)CC(Cl)Cl + Br -> CS(=O)(=O)CC(Cl)Br + Cl | reverse of the exchange of bromine for chlorine | -1.6 |
| CS(=O)(=O)CC(N)Cl + Br -> CS(=O)(=O)CC(Cl)Br + N | reverse of the exchange of bromine for amino | 6.0 |
| CS(=O)(=O)C(Cl)C(Cl)Br + Cl -> CS(=O)(=O)CC(Cl)Br + ClCl | reverse of the chlorination of a saturated carbon | 23.1 |
| CCS(C)(=O)=O + ClCBr -> CS(=O)(=O)CC(Cl)Br + C | reverse of the exchange of groups with methane | -2.8 |
| CS(=O)C(Br)CC1(Cl)CCC1 + Cl -> CS(=O)C(Br)CC1CCC1 + ClCl | reverse of the chlorination of a saturated carbon | 31.3 |
| CCC1CCC1 + CS(=O)CBr -> CS(=O)C(Br)CC1CCC1 + C | reverse of the exchange of groups with methane | -7.5 |
| CCC(C)CC(Br)S(C)=O -> CS(=O)C(Br)CC1CCC1 + [H][H] | reverse of the opening of the four-membered ring with hydrogen | 33.8 |
| CCCCCC(Br)S(C)=O -> CS(=O)C(Br)CC1CCC1 + [H][H] | reverse of the opening of the four-membered ring with hydrogen | 32.5 |
| CS(=O)C=CC1CCC1 + Br -> CS(=O)C(Br)CC1CCC1 | reverse of the loss of hydrogen bromide | -16.4 |
| CS(=O)C(N)CC1CCC1 + Br -> CS(=O)C(Br)CC1CCC1 + N | reverse of the exchange of bromine for amino | -1.8 |
| CS(=O)C(Br)CC1CCC1Cl + Cl -> CS(=O)C(Br)CC1CCC1 + ClCl | reverse of the chlorination of a saturated carbon | 31.2 |
| CS(=O)C(Cl)CC1CCC1 + Br -> CS(=O)C(Br)CC1CCC1 + Cl | reverse of the exchange of bromine for chlorine | -2.2 |
| CS(=O)C(Cl)(Br)CCC(=O)O + Cl -> CS(=O)C(Br)CCC(=O)O + ClCl | reverse of the chlorination of a saturated carbon | 25.1 |
| CCCC(Br)S(C)=O + O=CO -> CS(=O)C(Br)CCC(=O)O + C | reverse of the exchange of groups with methane | -9.6 |
| CCC(Br)S(C)=O + O=C=O -> CS(=O)C(Br)CCC(=O)O | reverse of the loss of carbon dioxide | 6.8 |
| COC(=O)CCC(Br)S(C)=O + O -> CS(=O)C(Br)CCC(=O)O + CO | reverse of the esterification with methanol | 4.9 |
| CS(=O)C(Cl)CCC(=O)O + Br -> CS(=O)C(Br)CCC(=O)O + Cl | reverse of the exchange of bromine for chlorine | -2.9 |
| CS(=O)C(Br)CC(Cl)C(=O)O + Cl -> CS(=O)C(Br)CCC(=O)O + ClCl | reverse of the chlorination of a saturated carbon | 25.0 |
| CNC(=O)CCC(Br)S(C)=O + O -> CS(=O)C(Br)CCC(=O)O + CN | reverse of the condensation of the acid with methylamine | 8.6 |
| CC(=O)O + CCC(Br)S(C)=O -> CS(=O)C(Br)CCC(=O)O + C | reverse of the exchange of groups with methane | -2.2 |
| O=S(CCl)C(Br)COc1ccccc1 + Cl -> CS(=O)C(Br)COc1ccccc1 + ClCl | reverse of the chlorination of a saturated carbon | 24.6 |
| CS(=O)C(Br)COc1ccccc1[N+](=O)[O-] + O -> CS(=O)C(Br)COc1ccccc1 + O[N+](=O)[O-] | reverse of the nitration of the aromatic ring with nitric acid | 26.2 |
| CS(=O)C(N)COc1ccccc1 + Br -> CS(=O)C(Br)COc1ccccc1 + N | reverse of the exchange of bromine for amino | 0.5 |
| CS(=O)C(Br)COc1ccc([N+](=O)[O-])cc1 + O -> CS(=O)C(Br)COc1ccccc1 + O[N+](=O)[O-] | reverse of the nitration of the aromatic ring with nitric acid | 31.1 |
| CS(=O)C(Br)COc1ccc(Cl)cc1 + Cl -> CS(=O)C(Br)COc1ccccc1 + ClCl | reverse of the chlorination of the aromatic ring | 28.9 |
| CS(=O)C(Br)COc1ccccc1Cl + Cl -> CS(=O)C(Br)COc1ccccc1 + ClCl | reverse of the chlorination of the aromatic ring | 27.4 |
| CS(=O)C=COc1ccccc1 + Br -> CS(=O)C(Br)COc1ccccc1 | reverse of the loss of hydrogen bromide | -13.5 |
| CS(=O)C(Cl)(Br)COc1ccccc1 + Cl -> CS(=O)C(Br)COc1ccccc1 + ClCl | reverse of the chlorination of a saturated carbon | 25.6 |